Computed geometry and vibrations (isolated molecules, Å, at the energy minimum)

CSc1cncc(C(F)(F)F)c1, C7H6F3NS

Frequencies (harmonic, cm-1): 11, 51, 117, 118, 178, 227, 253, 313, 322, 340, 385, 452, 465, 506, 591, 635, 653, 723, 726, 751, 854, 902, 931, 972, 978, 990, 1037, 1104, 1135, 1178, 1192, 1216, 1272, 1342, 1359, 1369, 1460, 1474, 1479, 1494, 1614, 1636, 3047, 3138, 3153, 3163, 3210, 3214
Zero-point energy: 76.8 kcal/mol
Entropy at 298.15 K (vibrations below 60 cm^-1 counted as 60): 437.4 J/(mol K)
Rotational constants (GHz): 1.427, 0.504, 0.400

18
CSc1cncc(C(F)(F)F)c1
F -1.546 -0.468 -2.679
H -0.660 -1.827 2.326
H -0.811 -0.984 0.184
C 1.250 1.665 0.650
C 0.363 0.634 1.006
C -0.260 -0.752 -2.429
C -0.130 -0.169 -0.011
S -0.023 0.469 2.707
H -2.044 -0.713 2.122
F -0.208 -2.056 -2.125
C 1.160 1.132 -1.566
H 1.654 2.311 1.420
H 1.494 1.347 -2.571
C -1.149 -0.930 2.700
N 1.641 1.914 -0.591
F 0.412 -0.579 -3.568
H -1.427 -1.086 3.739
C 0.282 0.091 -1.316

CSc1cncc(CN)c1, C7H10N2S

Frequencies (harmonic, cm-1): 43, 54, 125, 160, 195, 250, 261, 277, 341, 403, 432, 453, 514, 608, 686, 722, 751, 852, 882, 905, 936, 958, 977, 990, 1010, 1040, 1069, 1131, 1173, 1184, 1252, 1263, 1316, 1346, 1362, 1424, 1455, 1474, 1477, 1494, 1516, 1609, 1626, 1659, 3000, 3046, 3059, 3137, 3150, 3160, 3165, 3214, 3501, 3591
Zero-point energy: 102.5 kcal/mol
Entropy at 298.15 K (vibrations below 60 cm^-1 counted as 60): 419.4 J/(mol K)
Rotational constants (GHz): 1.686, 0.820, 0.566

20
CSc1cncc(CN)c1
H -3.747 1.034 -1.834
H 0.351 3.463 0.097
C -0.462 1.488 -0.201
C -2.841 0.683 -1.347
H 2.276 -1.804 1.234
C 1.229 -1.706 0.929
C 0.946 -0.253 0.655
C 1.838 0.735 1.046
H 0.620 -2.036 1.773
C 0.504 2.401 0.247
N 0.865 -2.531 -0.222
H -3.109 0.161 -0.431
H -0.918 -0.627 -0.317
H 1.471 -2.315 -1.004
N 1.628 2.044 0.854
S -1.876 2.156 -0.998
H -2.312 0.014 -2.022
C -0.228 0.136 0.011
H 2.766 0.469 1.538
H 1.000 -3.509 -0.006

CSc1cncc(Cc2ccccc2)c1, C13H13NS

Frequencies (harmonic, cm-1): 11, 15, 45, 52, 146, 162, 202, 233, 257, 290, 317, 363, 409, 426, 445, 472, 506, 566, 628, 637, 690, 711, 723, 750, 768, 825, 860, 880, 913, 922, 925, 951, 960, 976, 988, 991, 1006, 1019, 1038, 1050, 1099, 1134, 1169, 1174, 1192, 1200, 1229, 1252, 1266, 1321, 1341, 1352, 1363, 1369, 1452, 1469, 1477, 1482, 1492, 1495, 1533, 1606, 1624, 1633, 1654, 3040, 3045, 3084, 3134, 3151, 3160, 3165, 3170, 3171, 3186, 3192, 3195, 3207
Zero-point energy: 142.1 kcal/mol
Entropy at 298.15 K (vibrations below 60 cm^-1 counted as 60): 487.2 J/(mol K)
Rotational constants (GHz): 0.840, 0.330, 0.269

28
CSc1cncc(Cc2ccccc2)c1
C 2.648 -2.464 -0.626
N 1.361 0.559 3.354
C 2.027 -0.887 1.551
H -2.507 -1.125 -1.209
H -0.656 2.484 0.146
H 3.248 -0.236 3.206
C -2.080 0.334 -2.726
H 0.515 -1.294 0.065
C -1.050 2.367 -1.959
C -0.209 -0.016 1.625
H -2.477 -0.274 -3.526
C 0.762 -0.791 0.989
H -0.643 3.347 -2.164
C -2.095 -0.146 -1.418
H 3.433 -3.052 -1.094
H -0.580 1.252 3.316
H -1.549 1.969 -4.012
C -1.590 0.622 -0.372
C 0.145 0.636 2.797
S 3.359 -1.820 0.891
C -1.595 0.107 1.046
H 2.356 -1.659 -1.297
C 2.270 -0.186 2.742
H -2.087 -0.867 1.070
C -1.559 1.592 -2.999
H 1.797 -3.111 -0.420
C -1.063 1.883 -0.658
H -2.183 0.773 1.680

CSc1cncc(Cl)c1, C6H6ClNS

Frequencies (harmonic, cm-1): 47, 150, 157, 195, 254, 281, 356, 394, 447, 465, 526, 662, 708, 749, 833, 883, 913, 953, 977, 990, 1033, 1127, 1136, 1204, 1244, 1336, 1361, 1439, 1459, 1478, 1494, 1591, 1606, 3047, 3138, 3153, 3168, 3198, 3222
Zero-point energy: 67.7 kcal/mol
Entropy at 298.15 K (vibrations below 60 cm^-1 counted as 60): 388.7 J/(mol K)
Rotational constants (GHz): 2.069, 0.748, 0.551

15
CSc1cncc(Cl)c1
C -0.527 -0.235 0.386
H -2.619 -0.724 0.568
H 2.106 -1.005 1.542
S -0.235 -0.709 2.048
H 1.473 0.368 -0.199
Cl 1.202 1.183 -2.904
C 1.523 -0.394 2.228
C -1.841 -0.355 -0.090
C 0.441 0.246 -0.488
N -2.211 -0.037 -1.324
H -1.593 0.680 -3.166
H 1.767 -0.677 3.249
C -1.280 0.424 -2.164
C 0.042 0.576 -1.776
H 1.751 0.660 2.088

CSc1cncc(NC(C)=O)c1, C8H10N2OS

Frequencies (harmonic, cm-1): 33, 44, 51, 79, 107, 172, 217, 239, 262, 311, 340, 365, 446, 455, 524, 545, 567, 626, 666, 715, 724, 751, 877, 924, 931, 939, 971, 975, 994, 1026, 1034, 1058, 1132, 1194, 1244, 1271, 1296, 1344, 1363, 1406, 1446, 1473, 1477, 1480, 1494, 1499, 1557, 1622, 1623, 1758, 3048, 3056, 3132, 3141, 3144, 3151, 3165, 3171, 3269, 3635
Zero-point energy: 108.0 kcal/mol
Entropy at 298.15 K (vibrations below 60 cm^-1 counted as 60): 466.3 J/(mol K)
Rotational constants (GHz): 1.291, 0.525, 0.375

22
CSc1cncc(NC(C)=O)c1
N 0.551 -2.944 0.714
C 1.463 -0.812 1.328
S 2.678 -0.000 2.300
H 2.521 1.933 0.864
N -1.318 -0.389 -1.079
H -3.341 0.324 -2.467
H 3.103 2.287 2.499
C -0.315 -2.312 -0.074
H 1.371 2.028 2.224
H -2.156 1.268 -3.379
C 1.420 -2.208 1.400
C 0.556 -0.151 0.506
H -1.897 -1.063 -1.547
O -0.945 1.852 -0.870
H -3.156 2.067 -2.170
C -2.632 1.147 -2.407
C -0.354 -0.925 -0.212
H 2.113 -2.743 2.037
H -1.012 -2.934 -0.625
C 2.372 1.729 1.921
H 0.533 0.919 0.407
C -1.557 0.928 -1.371

CSc1cncc(O)c1, C6H7NOS

Frequencies (harmonic, cm-1): 48, 168, 177, 225, 255, 311, 343, 394, 449, 459, 551, 577, 684, 711, 751, 867, 890, 927, 930, 976, 992, 1033, 1119, 1186, 1197, 1287, 1300, 1347, 1362, 1456, 1478, 1494, 1506, 1615, 1636, 3047, 3138, 3150, 3151, 3171, 3220, 3836
Zero-point energy: 76.4 kcal/mol
Entropy at 298.15 K (vibrations below 60 cm^-1 counted as 60): 382.2 J/(mol K)
Rotational constants (GHz): 2.623, 0.981, 0.717

16
CSc1cncc(O)c1
H -2.004 0.070 2.054
H 0.523 -3.898 -0.019
H -0.535 3.387 0.109
C 0.558 -2.827 -0.201
O 1.173 2.056 -1.483
C -0.515 2.309 0.226
S -0.636 -2.108 0.931
H 0.288 -2.633 -1.236
C -1.330 0.470 1.307
H 1.563 -2.465 0.005
C 0.334 1.531 -0.548
C -0.507 -0.396 0.571
N -1.335 1.785 1.141
H 1.009 -0.445 -0.983
C 0.344 0.152 -0.378
H 1.071 3.011 -1.494